Reaction enthalpies from bond strengths (computed, gas phase, 298.15 K, bond dissociation enthalpies in kJ/mol, machine-learned potential, ±2 kJ/mol)

COC(C)(C)CCl + S -> SCCl + COC(C)C; broken C-C in COC(C)(C)CCl 351, S-H in S 380; formed C-S in SCCl 297, C-H in COC(C)C 397; ΔH 731 - 694 = 37 kJ/mol

CC(=O)Nc1ccc2cc(CN)oc2c1 + N -> CC(N)=O + NCc1cc2ccc(N)cc2o1; broken C-N in CC(=O)Nc1ccc2cc(CN)oc2c1 339, N-H in N 449; formed C-N in CC(N)=O 410, N-H in NCc1cc2ccc(N)cc2o1 370; ΔH 788 - 780 = 8 kJ/mol

CC(=O)Nc1cnc(N(C)C)cn1 + O -> CN(C)c1cnc(NO)cn1 + CC=O; broken N-C in CC(=O)Nc1cnc(N(C)C)cn1 338, O-H in O 496; formed N-O in CN(C)c1cnc(NO)cn1 195, C-H in CC=O 373; ΔH 834 - 568 = 266 kJ/mol

CC(C)c1cocc1S + Br -> CBr + CCc1cocc1S; broken C-C in CC(C)c1cocc1S 321, Br-H in Br 365; formed C-Br in CBr 294, C-H in CCc1cocc1S 363; ΔH 686 - 657 = 29 kJ/mol

CC(C)(C)C(C)(C)CC(=O)O + C -> CC + CC(C)C(C)(C)CC(=O)O; broken C-C in CC(C)(C)C(C)(C)CC(=O)O 352, C-H in C 438; formed C-C in CC 377, C-H in CC(C)C(C)(C)CC(=O)O 403; ΔH 790 - 780 = 10 kJ/mol